Calculated isomers of C10H15N3O2S (gas phase, 298.15 K, machine-learned potential, ±0.011 eV)

| isomer | enthalpy above the lowest of these (eV) |
| --- | --- |
| O=S(=O)(Nc1cc[nH]n1)[C@@H]1CCC[C@H]2C[C@@H]21 | 1.270 |
| O=S(=O)(Nc1cc[nH]n1)[C@@H]1CCC[C@@H]2C[C@H]21 | 1.236 |
| O=S(=O)(Nc1cc[nH]n1)[C@@H]1CCC[C@H]2C[C@H]21 | 0.059 |
| O=S(=O)(Nc1cc[nH]n1)[C@@H]1CCC[C@@H]2C[C@@H]21 | 0.000 |